Conformers, calculated (isolated molecules, atoms numbered as in the SMILES, hydrogens last, ±0.1 kcal/mol)

Nc1ccc(/N=C\C=C\Oc2ccccc2)cc1

conformer  shape                                                                                              relative energy (kcal/mol)
1          H19-N1-C2-C3 -28°; C4-C5-N6-C7 60°; N6-C7-C8-C9 180°; C8-C9-O10-C11 -2°; C9-O10-C11-C12 -93°       0.00
2          H19-N1-C2-C3 -28°; C4-C5-N6-C7 -125°; N6-C7-C8-C9 -178°; C8-C9-O10-C11 161°; C9-O10-C11-C12 149°   0.12
3          H19-N1-C2-C3 156°; C4-C5-N6-C7 -59°; N6-C7-C8-C9 179°; C8-C9-O10-C11 -159°; C9-O10-C11-C12 -149°   0.22
4          H19-N1-C2-C3 -156°; C4-C5-N6-C7 -74°; N6-C7-C8-C9 -27°; C8-C9-O10-C11 -165°; C9-O10-C11-C12 -153°  1.40

O=C(O)[C@@H]1CCC(=O)[C@H]([N+](=O)[O-])C1

conformer  shape                                                   relative energy (kcal/mol)
1          O1-C2-O3-H14 1°; O1-C2-C4-C5 10°; C7-C9-N10-O11 -88°    0.00
2          O1-C2-O3-H14 0°; O1-C2-C4-C5 116°; C7-C9-N10-O11 -88°   0.09
3          O1-C2-O3-H14 3°; O1-C2-C4-C5 -20°; C7-C9-N10-O11 -23°   0.67
4          O1-C2-O3-H14 0°; O1-C2-C4-C5 -113°; C7-C9-N10-O11 88°   0.75
5          O1-C2-O3-H14 -1°; O1-C2-C4-C5 158°; C7-C9-N10-O11 160°  1.56